# Conformers, calculated (gas phase, atoms numbered as in the SMILES, hydrogens last, machine-learned potential, ±0.4 kJ/mol)

## CCO[C@@H]1C[C@@H]1Cn1ncnc1Oc1ccn[nH]1

conformer: shape | relative energy (kJ/mol)
1: C1-C2-O3-C4 -178°; C2-O3-C4-C5 -85°; C5-C6-C7-N8 -141°; C6-C7-N8-N9 -57°; N11-C12-O13-C14 12°; hydrogen bond N18-H···N11 2.07 Å | 0.00
2: C1-C2-O3-C4 179°; C2-O3-C4-C5 -81°; C5-C6-C7-N8 74°; C6-C7-N8-N9 76°; N11-C12-O13-C14 3°; hydrogen bond N18-H···N11 2.07 Å | 3.19
3: C1-C2-O3-C4 179°; C2-O3-C4-C5 157°; C5-C6-C7-N8 75°; C6-C7-N8-N9 79°; N11-C12-O13-C14 -2°; hydrogen bond N18-H···N11 2.07 Å | 4.38
4: C1-C2-O3-C4 -69°; C2-O3-C4-C5 173°; C5-C6-C7-N8 74°; C6-C7-N8-N9 74°; N11-C12-O13-C14 1°; hydrogen bond N18-H···N11 2.07 Å | 9.18
5: C1-C2-O3-C4 82°; C2-O3-C4-C5 166°; C5-C6-C7-N8 -167°; C6-C7-N8-N9 100°; N11-C12-O13-C14 3°; hydrogen bond N18-H···N11 2.07 Å | 11.11

## CCO[C@@H]1C[C@@H]1N

1: C1-C2-O3-C4 -177°; C2-O3-C4-C5 158°; C5-C6-N7-H17 72° | 0.00
2: C1-C2-O3-C4 178°; C2-O3-C4-C5 -82°; C5-C6-N7-H17 60°; hydrogen bond N7-H···O3 2.24 Å | 1.64
3: C1-C2-O3-C4 -176°; C2-O3-C4-C5 158°; C5-C6-N7-H17 -39° | 3.03
4: C1-C2-O3-C4 -179°; C2-O3-C4-C5 151°; C5-C6-N7-H17 -167° | 4.78
5: C1-C2-O3-C4 -71°; C2-O3-C4-C5 174°; C5-C6-N7-H17 65° | 5.47

## CCO[C@@H]1C[C@@H]1NC(=O)C1(OC(F)(F)F)CCOCC1

1: C1-C2-O3-C4 -173°; C2-O3-C4-C5 157°; C5-C6-N7-C8 144°; C6-N7-C8-O9 -1°; N7-C8-C10-O11 28°; C8 on C10 equatorial; O11 on C10 axial | 0.00
2: C1-C2-O3-C4 72°; C2-O3-C4-C5 -97°; C5-C6-N7-C8 103°; C6-N7-C8-O9 -3°; N7-C8-C10-O11 -36°; C8 on C10 axial; O11 on C10 equatorial | 6.44
3: C1-C2-O3-C4 -175°; C2-O3-C4-C5 161°; C5-C6-N7-C8 66°; C6-N7-C8-O9 6°; N7-C8-C10-O11 -26°; C8 on C10 axial; O11 on C10 equatorial | 11.52
4: C1-C2-O3-C4 180°; C2-O3-C4-C5 -81°; C5-C6-N7-C8 103°; C6-N7-C8-O9 -176°; N7-C8-C10-O11 48°; C8 on C10 axial; O11 on C10 equatorial | 18.87
5: C1-C2-O3-C4 179°; C2-O3-C4-C5 -84°; C5-C6-N7-C8 -160°; C6-N7-C8-O9 178°; N7-C8-C10-O11 -54°; C8 on C10 axial; O11 on C10 equatorial | 27.61

## CCO[C@@H]1C[C@@H]1O[C@H](C)CC(=O)[C@@H]1NCNC[C@@H]1CCO

1: C1-C2-O3-C4 -69°; C2-O3-C4-C5 -75°; C5-C6-O7-C8 102°; C6-O7-C8-C9 -61°; O7-C8-C10-C11 59°; C11 on C13 equatorial; C19 on C18 axial; hydrogen bond N14-H···O7 2.02 Å; hydrogen bond O21-H···N14 1.82 Å | 0.00
2: C1-C2-O3-C4 96°; C2-O3-C4-C5 -86°; C5-C6-O7-C8 -147°; C6-O7-C8-C9 -92°; O7-C8-C10-C11 55°; C11 on C13 equatorial; C19 on C18 axial; hydrogen bond N14-H···O7 2.15 Å; hydrogen bond O21-H···N16 1.87 Å | 10.10
3: C1-C2-O3-C4 -179°; C2-O3-C4-C5 151°; C5-C6-O7-C8 95°; C6-O7-C8-C9 -70°; O7-C8-C10-C11 -168°; C11 on C13 equatorial; C19 on C18 axial; hydrogen bond O21-H···N16 1.88 Å | 15.75
4: C1-C2-O3-C4 -69°; C2-O3-C4-C5 -71°; C5-C6-O7-C8 -153°; C6-O7-C8-C9 -109°; O7-C8-C10-C11 42°; C11 on C13 axial; C19 on C18 equatorial | 19.12
5: C1-C2-O3-C4 73°; C2-O3-C4-C5 -96°; C5-C6-O7-C8 -167°; C6-O7-C8-C9 -171°; O7-C8-C10-C11 -85°; C11 on C13 axial; C19 on C18 equatorial | 29.41

## CCO[C@@H]1C[C@@H]1O[C@H](C)CC(=O)[C@H]1NCNC[C@H]1CCO

1: C1-C2-O3-C4 -74°; C2-O3-C4-C5 -71°; C5-C6-O7-C8 -146°; C6-O7-C8-C9 -78°; O7-C8-C10-C11 -65°; C11 on C13 equatorial; C19 on C18 axial | 0.00
2: C1-C2-O3-C4 170°; C2-O3-C4-C5 154°; C5-C6-O7-C8 94°; C6-O7-C8-C9 -70°; O7-C8-C10-C11 63°; C11 on C13 equatorial; C19 on C18 axial; hydrogen bond O21-H···N14 1.89 Å | 0.67
3: C1-C2-O3-C4 71°; C2-O3-C4-C5 -94°; C5-C6-O7-C8 -144°; C6-O7-C8-C9 -53°; O7-C8-C10-C11 -57°; C11 on C13 axial; C19 on C18 equatorial; hydrogen bond N14-H···O3 2.11 Å | 4.31
4: C1-C2-O3-C4 -72°; C2-O3-C4-C5 -157°; C5-C6-O7-C8 -148°; C6-O7-C8-C9 -85°; O7-C8-C10-C11 -166°; C11 on C13 equatorial; C19 on C18 axial; hydrogen bond O21-H···O12 1.96 Å | 7.82
5: C1-C2-O3-C4 104°; C2-O3-C4-C5 -70°; C5-C6-O7-C8 -157°; C6-O7-C8-C9 -81°; O7-C8-C10-C11 -80°; C11 on C13 axial; C19 on C18 equatorial; hydrogen bond N14-H···O3 2.10 Å; hydrogen bond O21-H···O12 2.13 Å | 22.53

## CCO[C@@H]1C[C@H]1O[C@@H](C)CC(=O)[C@@H]1NCNC[C@@H]1CCO

1: C1-C2-O3-C4 70°; C2-O3-C4-C5 150°; C5-C6-O7-C8 152°; C6-O7-C8-C9 87°; O7-C8-C10-C11 71°; C11 on C13 equatorial; C19 on C18 axial; hydrogen bond O21-H···N16 1.86 Å | 0.00
2: C1-C2-O3-C4 178°; C2-O3-C4-C5 153°; C5-C6-O7-C8 146°; C6-O7-C8-C9 81°; O7-C8-C10-C11 64°; hydrogen bond O21-H···O7 1.92 Å | 15.57
3: C1-C2-O3-C4 179°; C2-O3-C4-C5 150°; C5-C6-O7-C8 -96°; C6-O7-C8-C9 77°; O7-C8-C10-C11 56°; C11 on C13 axial; C19 on C18 equatorial | 18.91
4: C1-C2-O3-C4 -70°; C2-O3-C4-C5 -77°; C5-C6-O7-C8 168°; C6-O7-C8-C9 171°; O7-C8-C10-C11 175°; C11 on C13 axial; C19 on C18 equatorial | 23.94
5: C1-C2-O3-C4 180°; C2-O3-C4-C5 -81°; C5-C6-O7-C8 168°; C6-O7-C8-C9 170°; O7-C8-C10-C11 174°; C11 on C13 axial; C19 on C18 equatorial | 30.14